Vibrations (computed, gas phase, harmonic):

CN(C)[C@@H](N)C(=O)OCN, C5H13N3O2:

Harmonic vibrations (cm^-1): 35, 68, 102, 135, 188, 226, 252, 254, 278, 332, 342, 349, 386, 412, 443, 498, 574, 705, 771, 801, 810, 875, 909, 922, 965, 1035, 1073, 1125, 1147, 1173, 1190, 1207, 1228, 1275, 1294, 1307, 1401, 1406, 1412, 1443, 1448, 1473, 1488, 1502, 1506, 1508, 1522, 1641, 1670, 1775, 2959, 2975, 3076, 3079, 3084, 3111, 3123, 3136, 3176, 3515, 3542, 3610, 3637
Zero-point energy: 125.7 kcal/mol
Entropy at 298.15 K (vibrations below 60 cm^-1 counted as 60): 436.8 J/(mol K)
Rotational constants (GHz): 1.912, 0.964, 0.831

CO/C(COc1ccccc1)=N/CCF, C11H14FNO2:

Harmonic vibrations (cm^-1): 23, 33, 40, 71, 79, 150, 176, 187, 206, 240, 264, 296, 323, 358, 420, 438, 485, 517, 528, 564, 582, 624, 700, 707, 765, 799, 839, 840, 898, 907, 953, 981, 997, 999, 1015, 1044, 1063, 1084, 1101, 1111, 1130, 1142, 1171, 1186, 1200, 1229, 1252, 1264, 1274, 1295, 1318, 1355, 1364, 1385, 1416, 1423, 1479, 1490, 1491, 1502, 1508, 1509, 1514, 1536, 1639, 1652, 1745, 3050, 3057, 3066, 3066, 3102, 3129, 3132, 3137, 3170, 3183, 3190, 3204, 3211, 3219
Zero-point energy: 149.8 kcal/mol
Entropy at 298.15 K (vibrations below 60 cm^-1 counted as 60): 504.6 J/(mol K)
Rotational constants (GHz): 0.977, 0.364, 0.300